Vibrations of C#CCC[C@H](C)OC(C)=O, C8H12O2 (computed, isolated molecules, harmonic)

Harmonic vibrations (cm^-1): 28, 42, 68, 101, 112, 172, 212, 226, 249, 327, 342, 412, 434, 478, 573, 613, 640, 646, 654, 797, 843, 879, 942, 966, 989, 1033, 1057, 1072, 1113, 1138, 1171, 1229, 1277, 1285, 1343, 1364, 1393, 1411, 1418, 1420, 1480, 1480, 1486, 1489, 1497, 1511, 1798, 2175, 3044, 3047, 3057, 3066, 3087, 3096, 3105, 3124, 3140, 3143, 3181, 3463
Zero-point energy: 115.7 kcal/mol
Entropy at 298.15 K (vibrations below 60 cm^-1 counted as 60): 448.6 J/(mol K)
Rotational constants (GHz): 1.737, 0.859, 0.743